Bond dissociation enthalpies of CSC1CC(=O)NC1=O (computed, isolated molecules, 298.15 K, some bonds left out, ±0.5 kcal/mol):

bond	radicals formed	bond dissociation enthalpy (kcal/mol)
C-H	CSC1[CH]C(=O)NC1=O + [H]	95.3
C-H	[CH2]SC1CC(=O)NC1=O + [H]	95.2
C-H	CS[C]1CC(=O)NC1=O + [H]	83.8
C-S	[CH3] + O=C1CC([S])C(=O)N1	76.8
C-S	C[S] + O=C1[CH]CC(=O)N1	66.7